## Bond dissociation enthalpies of CNC(=O)N[SiH3], computed (isolated molecules, 298.15 K, ±0.018 eV)

bond: radicals formed, bond dissociation enthalpy (eV)
N-H: CNC(=O)[N][SiH3] + [H], 4.762
N-Si: CNC([NH])=O + [SiH3], 4.614
N-H: C[N]C(=O)N[SiH3] + [H], 4.472
C-N: CN[C]=O + [NH][SiH3], 4.471
C-N: C[NH] + O=[C]N[SiH3], 4.142
C-H: [CH2]NC(=O)N[SiH3] + [H], 4.083
Si-H: CNC(=O)N[SiH2] + [H], 4.024
C-N: [CH3] + [NH]C(=O)N[SiH3], 3.948